# Bond dissociation enthalpies, computed (gas phase, 298.15 K, ±2 kJ/mol)

## N#CNc1nc[nH]n1

bond: radicals formed; bond dissociation enthalpy (kJ/mol)
C-H: N#CNc1n[c][nH]n1 + [H]; 499
C-N: [C]#N + [NH]c1nc[nH]n1; 431
C-N: N#C[NH] + [c]1nc[nH]n1; 418
N-H: N#CNC1=N[N]C=N1 + [H]; 418
N-H: N#C[N]c1nc[nH]n1 + [H]; 373

## N#COC(=O)C1(Cl)CC(F)CS1

C-F: N#COC(=O)C1(Cl)C[CH]CS1 + [F]; 466
C-H: N#COC(=O)C1(Cl)C[C](F)CS1 + [H]; 419
C-H: N#COC(=O)C1(Cl)[CH]C(F)CS1 + [H]; 417
C-O: [C]#N + [O]C(=O)C1(Cl)CC(F)CS1; 413
C-H: N#COC(=O)C1(Cl)CC(F)[CH]S1 + [H]; 387
C-C: N#CO[C]=O + FC1CS[C](Cl)C1; 344
C-O: N#C[O] + O=[C]C1(Cl)CC(F)CS1; 290
C-Cl: N#COC(=O)[C]1CC(F)CS1 + [Cl]; 246

## N#COCC(N)c1nc(Cl)nc2cnccc12

C-H: N#COCC(N)c1nc(Cl)nc2cnc[c]c12 + [H]; 470
C-H: N#COCC(N)c1nc(Cl)nc2cn[c]cc12 + [H]; 458
C-H: N#COCC(N)c1nc(Cl)nc2[c]nccc12 + [H]; 453
C-O: [C]#N + NC(C[O])c1nc(Cl)nc2cnccc12; 452
N-H: N#COCC([NH])c1nc(Cl)nc2cnccc12 + [H]; 429
C-H: N#CO[CH]C(N)c1nc(Cl)nc2cnccc12 + [H]; 424
C-Cl: N#COCC(N)c1n[c]nc2cnccc12 + [Cl]; 392
C-C: N#COC[CH]N + Clc1n[c]c2ccncc2n1; 364
C-H: N#COC[C](N)c1nc(Cl)nc2cnccc12 + [H]; 329
C-N: N#COC[CH]c1nc(Cl)nc2cnccc12 + [NH2]; 317
C-O: N#C[O] + [CH2]C(N)c1nc(Cl)nc2cnccc12; 278
C-C: [CH2]OC#N + N[CH]c1nc(Cl)nc2cnccc12; 267

## N#COCC(Nc1cnc[nH]1)C1CC1CSc1ccccc1

C-H: N#COCC(Nc1[c]nc[nH]1)C1CC1CSc1ccccc1 + [H]; 492
C-H: N#COCC(Nc1cn[c][nH]1)C1CC1CSc1ccccc1 + [H]; 489
C-H: N#COCC(Nc1cnc[nH]1)C1CC1CSc1[c]cccc1 + [H]; 479
C-H: N#COCC(Nc1cnc[nH]1)C1CC1CSc1cc[c]cc1 + [H]; 478
C-H: N#COCC(Nc1cnc[nH]1)C1CC1CSc1c[c]ccc1 + [H]; 477
C-O: [C]#N + [O]CC(Nc1cnc[nH]1)C1CC1CSc1ccccc1; 466
C-H: N#COCC(Nc1cnc[nH]1)C1[CH]C1CSc1ccccc1 + [H]; 460
C-N: N#COCC([NH])C1CC1CSc1ccccc1 + [c]1cnc[nH]1; 458
C-H: N#COCC(Nc1cnc[nH]1)[C]1CC1CSc1ccccc1 + [H]; 450
C-H: N#COCC(Nc1cnc[nH]1)C1C[C]1CSc1ccccc1 + [H]; 441
C-H: N#CO[CH]C(Nc1cnc[nH]1)C1CC1CSc1ccccc1 + [H]; 432
C-C: N#COC[CH]Nc1cnc[nH]1 + [CH]1CC1CSc1ccccc1; 390
C-C: N#COCC(Nc1cnc[nH]1)C1[CH]C1 + [CH2]Sc1ccccc1; 387
C-H: N#COCC(Nc1cnc[nH]1)C1CC1[CH]Sc1ccccc1 + [H]; 385
C-H: N#COC[C](Nc1cnc[nH]1)C1CC1CSc1ccccc1 + [H]; 369
C-S: N#COCC(Nc1cnc[nH]1)C1CC1C[S] + [c]1ccccc1; 368
C-C: [CH2]OC#N + [CH](Nc1cnc[nH]1)C1CC1CSc1ccccc1; 360
N-H: N#COCC([N]c1cnc[nH]1)C1CC1CSc1ccccc1 + [H]; 349
N-H: N#COCC(NC1=CN=C[N]1)C1CC1CSc1ccccc1 + [H]; 332
C-O: N#C[O] + [CH2]C(Nc1cnc[nH]1)C1CC1CSc1ccccc1; 293
C-S: [CH2]C1CC1C(COC#N)Nc1cnc[nH]1 + [S]c1ccccc1; 277
C-N: N#COC[CH]C1CC1CSc1ccccc1 + [NH]c1cnc[nH]1; 259

## N#COCC1CCCNC1

C-O: [C]#N + [O]CC1CCCNC1; 464
C-H: N#CO[CH]C1CCCNC1 + [H]; 419
C-H: N#COCC1C[CH]CNC1 + [H]; 418
C-H: N#COCC1[CH]CCNC1 + [H]; 416
C-H: N#COC[C]1CCCNC1 + [H]; 413
N-H: N#COCC1CCC[N]C1 + [H]; 403
C-C: [CH2]OC#N + [CH]1CCCNC1; 392
C-H: N#COCC1CC[CH]NC1 + [H]; 388
C-H: N#COCC1[CH]NCCC1 + [H]; 383
C-O: N#C[O] + [CH2]C1CCCNC1; 284

## N#COCc1cn(C#N)c(CO)c1C(=O)c1ccccc1

C-H: N#COCc1[c]n(C#N)c(CO)c1C(=O)c1ccccc1 + [H]; 513
C-H: N#COCc1cn(C#N)c(CO)c1C(=O)c1c[c]ccc1 + [H]; 475
C-H: N#COCc1cn(C#N)c(CO)c1C(=O)c1cc[c]cc1 + [H]; 473
C-H: N#COCc1cn(C#N)c(CO)c1C(=O)c1[c]cccc1 + [H]; 472
C-C: N#COCc1cn(C#N)[c]c1C(=O)c1ccccc1 + [CH2]O; 462
C-C: [CH2]OC#N + N#Cn1c[c]c(C(=O)c2ccccc2)c1CO; 462
C-O: [C]#N + N#Cn1cc(C[O])c(C(=O)c2ccccc2)c1CO; 457
O-H: N#COCc1cn(C#N)c(C[O])c1C(=O)c1ccccc1 + [H]; 453
C-C: N#COCc1[c]c(CO)n(C#N)c1 + O=[C]c1ccccc1; 450
C-C: N#COCc1cn(C#N)c(CO)c1[C]=O + [c]1ccccc1; 420
C-N: N#COCC1=C[N]C(CO)=C1C(=O)c1ccccc1 + [C]#N; 416
C-H: N#CO[CH]c1cn(C#N)c(CO)c1C(=O)c1ccccc1 + [H]; 385
C-O: [CH2]c1c(C(=O)c2ccccc2)c(COC#N)cn1C#N + [OH]; 330
C-H: N#COCc1cn(C#N)c([CH]O)c1C(=O)c1ccccc1 + [H]; 321
C-O: N#C[O] + [CH2]c1cn(C#N)c(CO)c1C(=O)c1ccccc1; 226